Calculated positions (Å), relaxed molecules. Atoms in the order of the SMILES, hydrogens last

atom x y z
O1 1.941 -0.478 0.402
C2 1.233 -0.623 -0.557
C3 -0.291 -0.499 -0.583
O4 -0.910 -0.844 0.624
C5 -1.077 0.130 1.576
C6 -1.986 -0.177 2.586
C7 -2.230 0.739 3.595
C8 -1.577 1.970 3.603
C9 -0.670 2.264 2.596
C10 -0.407 1.348 1.579
C11 -0.684 -1.454 -1.699
C12 0.394 -1.216 -2.760
C13 1.692 -1.063 -1.956
C14 2.665 -0.087 -2.564
F15 3.819 -0.045 -1.905
F16 2.159 1.157 -2.572
F17 2.935 -0.408 -3.835
H18 -0.539 0.530 -0.876
H19 -2.488 -1.134 2.559
H20 -2.936 0.495 4.376
H21 -1.768 2.685 4.390
H22 -0.144 3.208 2.599
H23 0.339 1.577 0.833
H24 -0.635 -2.474 -1.314
H25 -1.691 -1.274 -2.065
H26 0.455 -2.019 -3.489
H27 0.185 -0.293 -3.300
H28 2.217 -2.013 -1.844

Bonds of each atom but hydrogen, with their lengths:
O1: C2 1.201
C2: O1 1.201, C3 1.529, C13 1.537
C3: C2 1.529, O4 1.400, C11 1.521, H18 1.098
O4: C3 1.400, C5 1.372
C5: O4 1.372, C6 1.393, C10 1.390
C6: C5 1.393, C7 1.384, H19 1.081
C7: C6 1.384, C8 1.393, H20 1.081
C8: C7 1.393, C9 1.387, H21 1.080
C9: C8 1.387, C10 1.394, H22 1.081
C10: C5 1.390, C9 1.394, H23 1.080
C11: C3 1.521, C12 1.531, H24 1.091, H25 1.086
C12: C11 1.531, C13 1.534, H26 1.086, H27 1.090
C13: C2 1.537, C12 1.534, C14 1.506, H28 1.091
C14: C13 1.506, F15 1.330, F16 1.343, F17 1.338
F15: C14 1.330
F16: C14 1.343
F17: C14 1.338

Double bond: O1=C2
Aromatic bonds: C5:C6, C5:C10, C6:C7, C7:C8, C8:C9, C9:C10

C3 [C@H]: H18, O4, C11 anticlockwise seen from C2

SMILES: O=C1[C@H](Oc2ccccc2)CC[C@H]1C(F)(F)F


atom x y z
O1 -1.248 -2.084 0.810
C2 -0.419 -1.814 -0.303
C3 0.447 -0.605 -0.070
O4 -0.430 0.497 0.122
C5 0.220 1.677 0.489
S6 1.231 2.436 -0.818
H7 -1.725 -1.273 1.000
H8 -1.016 -1.663 -1.207
H9 0.210 -2.690 -0.448
H10 1.101 -0.423 -0.927
H11 1.060 -0.743 0.826
H12 0.914 1.507 1.316
H13 -0.547 2.378 0.798
H14 0.202 2.803 -1.589

Bonds of each atom but hydrogen, with their lengths:
O1: C2 1.414, H7 0.960
C2: O1 1.414, C3 1.505, H8 1.094, H9 1.088
C3: C2 1.505, O4 1.421, H10 1.093, H11 1.094
O4: C3 1.421, C5 1.396
C5: O4 1.396, S6 1.818, H12 1.093, H13 1.084
S6: C5 1.818, H14 1.337

SMILES: OCCOCS


atom x y z
C1 1.292 -1.671 2.003
C2 1.332 -0.409 1.207
O3 0.671 0.574 1.399
O4 2.265 -0.519 0.211
C5 2.334 0.339 -0.873
O6 3.353 0.362 -1.489
C7 1.131 1.171 -1.239
C8 -0.180 0.434 -1.203
O9 -0.311 -0.759 -1.171
O10 -1.201 1.313 -1.276
C11 -2.524 0.877 -1.036
C12 -2.715 0.007 0.166
O13 -3.376 1.303 -1.745
H14 0.911 -2.465 1.363
H15 2.298 -1.947 2.310
H16 0.648 -1.538 2.864
H17 1.301 1.531 -2.252
H18 1.067 2.031 -0.577
H19 -3.724 0.162 0.534
H20 -1.980 0.233 0.935
H21 -2.592 -1.031 -0.131

Bonds of each atom but hydrogen, with their lengths:
C1: C2 1.493, H14 1.089, H15 1.087, H16 1.083
C2: C1 1.493, O3 1.200, O4 1.369
O3: C2 1.200
O4: C2 1.369, C5 1.384
C5: O4 1.384, O6 1.191, C7 1.508
O6: C5 1.191
C7: C5 1.508, C8 1.504, H17 1.088, H18 1.087
C8: C7 1.504, O9 1.201, O10 1.349
O9: C8 1.201
O10: C8 1.349, C11 1.414
C11: O10 1.414, C12 1.496, O13 1.187
C12: C11 1.496, H19 1.085, H20 1.088, H21 1.087
O13: C11 1.187

Double bonds: C2=O3, C5=O6, C8=O9, C11=O13

SMILES: CC(=O)OC(=O)CC(=O)OC(C)=O


atom x y z
N1 -4.737 2.528 0.302
N2 -4.075 1.676 0.651
N3 -3.456 0.713 1.108
C4 -2.134 0.533 0.613
C5 -1.537 1.370 -0.322
C6 -0.239 1.110 -0.745
C7 0.486 0.027 -0.251
C8 1.868 -0.218 -0.726
C9 2.914 -0.770 0.208
C10 2.382 -1.626 -0.898
C11 -0.135 -0.800 0.690
C12 -1.429 -0.556 1.121
H13 -2.075 2.219 -0.723
H14 0.220 1.766 -1.474
H15 2.219 0.502 -1.452
H16 3.919 -0.387 0.119
H17 2.597 -0.989 1.217
H18 1.702 -2.425 -0.640
H19 3.023 -1.825 -1.743
H20 0.394 -1.652 1.097
H21 -1.906 -1.196 1.847

Bonds of each atom but hydrogen, with their lengths:
N1: N2 1.134
N2: N1 1.134, N3 1.233
N3: N2 1.233, C4 1.423
C4: N3 1.423, C5 1.390, C12 1.393
C5: C4 1.390, C6 1.390, H13 1.082
C6: C5 1.390, C7 1.394, H14 1.083
C7: C6 1.394, C8 1.482, C11 1.398
C8: C7 1.482, C9 1.507, C10 1.509, H15 1.081
C9: C8 1.507, C10 1.496, H16 1.079, H17 1.080
C10: C8 1.509, C9 1.496, H18 1.080, H19 1.079
C11: C7 1.398, C12 1.386, H20 1.082
C12: C4 1.393, C11 1.386, H21 1.079

Double bonds: N1=N2, N2=N3
Aromatic bonds: C4:C5, C4:C12, C5:C6, C6:C7, C7:C11, C11:C12

SMILES: [N-]=[N+]=Nc1ccc(C2CC2)cc1


atom x y z
O1 2.548 -0.073 -0.619
C2 1.868 -0.962 -0.179
O3 2.360 -1.996 0.520
C4 0.377 -1.081 -0.364
C5 -0.225 0.221 -0.835
C6 -1.735 0.231 -1.134
O7 -2.481 -0.412 -1.810
N8 -1.917 1.317 -0.295
C9 -0.581 1.321 0.203
N10 -0.453 0.798 1.616
O11 0.668 0.857 2.092
O12 -1.439 0.328 2.156
H13 3.314 -1.856 0.586
H14 0.196 -1.846 -1.121
H15 -0.077 -1.450 0.556
H16 0.358 0.635 -1.654
H17 -2.755 1.717 0.094
H18 -0.025 2.251 0.190

Bonds of each atom but hydrogen, with their lengths:
O1: C2 1.203
C2: O1 1.203, O3 1.342, C4 1.507
O3: C2 1.342, H13 0.966
C4: C2 1.507, C5 1.510, H14 1.091, H15 1.090
C5: C4 1.510, C6 1.539, C9 1.554, H16 1.087
C6: C5 1.539, O7 1.195, N8 1.384
O7: C6 1.195
N8: C6 1.384, C9 1.426, H17 1.007
C9: C5 1.554, N8 1.426, N10 1.512, H18 1.084
N10: C9 1.512, O11 1.219, O12 1.218
O11: N10 1.219
O12: N10 1.218

Double bonds: O1=C2, C6=O7, N10=O11

SMILES: O=C(O)C[C@H]1C(=O)N[C@H]1[N+](=O)[O-]


atom x y z
N1 -0.173 3.261 5.331
C2 0.122 2.587 4.435
C3 0.494 1.758 3.327
C4 1.828 1.712 2.911
C5 2.184 0.912 1.837
C6 1.224 0.149 1.170
C7 1.603 -0.705 0.001
S8 2.210 0.255 -1.434
S9 0.738 1.600 -1.794
C10 -0.320 0.744 -3.013
C11 -0.953 -0.489 -2.457
C12 -0.452 -1.752 -2.754
C13 -1.033 -2.867 -2.158
N14 -2.063 -2.806 -1.312
C15 -2.550 -1.588 -1.046
C16 -2.035 -0.417 -1.582
C17 -0.101 0.204 1.591
C18 -0.472 1.002 2.665
H19 2.570 2.300 3.430
H20 3.213 0.888 1.505
H21 0.774 -1.336 -0.312
H22 2.455 -1.346 0.240
H23 -1.071 1.492 -3.273
H24 0.279 0.524 -3.893
H25 0.384 -1.869 -3.430
H26 -0.652 -3.858 -2.371
H27 -3.393 -1.553 -0.368
H28 -2.463 0.540 -1.311
H29 -0.849 -0.382 1.074
H30 -1.501 1.043 2.993

Bonds of each atom but hydrogen, with their lengths:
N1: C2 1.159
C2: N1 1.159, C3 1.433
C3: C2 1.433, C4 1.398, C18 1.394
C4: C3 1.398, C5 1.386, H19 1.080
C5: C4 1.386, C6 1.396, H20 1.081
C6: C5 1.396, C7 1.497, C17 1.391
C7: C6 1.497, S8 1.830, H21 1.088, H22 1.093
S8: C7 1.830, S9 2.026
S9: S8 2.026, C10 1.827
C10: S9 1.827, C11 1.493, H23 1.091, H24 1.087
C11: C10 1.493, C12 1.391, C16 1.393
C12: C11 1.391, C13 1.391, H25 1.081
C13: C12 1.391, N14 1.334, H26 1.083
N14: C13 1.334, C15 1.338
C15: N14 1.338, C16 1.387, H27 1.082
C16: C11 1.393, C15 1.387, H28 1.083
C17: C6 1.391, C18 1.388, H29 1.082
C18: C3 1.394, C17 1.388, H30 1.081

Triple bond: N1#C2
Aromatic bonds: C3:C4, C3:C18, C4:C5, C5:C6, C6:C17, C11:C12, C11:C16, C12:C13, C13:N14, N14:C15, C15:C16, C17:C18

SMILES: N#Cc1ccc(CSSCc2ccncc2)cc1


atom x y z
C1 -2.277 -1.957 -1.659
O2 -1.749 -1.113 -0.628
C3 -0.530 -0.631 -0.879
O4 0.126 -0.909 -1.848
C5 -0.083 0.313 0.219
Cl6 -0.936 1.870 -0.057
C7 1.415 0.508 0.225
C8 1.907 1.491 1.275
S9 1.460 1.063 2.982
H10 -2.304 -1.420 -2.603
H11 -1.662 -2.846 -1.769
H12 -3.277 -2.218 -1.336
H13 -0.444 -0.053 1.176
H14 1.866 -0.471 0.399
H15 1.731 0.839 -0.765
H16 1.555 2.498 1.067
H17 2.995 1.516 1.265
H18 0.205 1.523 2.937

Bonds of each atom but hydrogen, with their lengths:
C1: O2 1.433, H10 1.086, H11 1.087, H12 1.083
O2: C1 1.433, C3 1.335
C3: O2 1.335, O4 1.203, C5 1.515
O4: C3 1.203
C5: C3 1.515, Cl6 1.797, C7 1.511, H13 1.086
Cl6: C5 1.797
C7: C5 1.511, C8 1.520, H14 1.092, H15 1.091
C8: C7 1.520, S9 1.816, H16 1.087, H17 1.088
S9: C8 1.816, H18 1.337

Double bond: C3=O4

C5 [C@H]: H13, Cl6, C7 anticlockwise seen from C3

SMILES: COC(=O)[C@H](Cl)CCS


atom x y z
N1 -1.733 0.277 3.161
C2 -0.912 0.574 2.072
C3 -1.420 1.257 0.964
C4 -0.591 1.600 -0.093
C5 0.764 1.276 -0.080
C6 1.635 1.584 -1.270
C7 1.450 0.557 -2.368
O8 1.088 0.810 -3.487
N9 1.837 -0.751 -1.985
C10 0.996 -1.602 -1.622
O11 -0.355 -1.326 -1.587
C12 -1.143 -2.270 -1.014
F13 -1.064 -3.434 -1.656
F14 -0.804 -2.495 0.252
F15 -2.384 -1.841 -1.057
C16 1.267 0.600 1.030
C17 0.445 0.252 2.094
H18 -1.421 -0.502 3.715
H19 -2.710 0.198 2.934
H20 -2.470 1.520 0.935
H21 -1.007 2.115 -0.949
H22 1.398 2.555 -1.700
H23 2.686 1.575 -0.977
H24 1.273 -2.605 -1.326
H25 2.316 0.337 1.063
H26 0.859 -0.265 2.949

Bonds of each atom but hydrogen, with their lengths:
N1: C2 1.396, H18 1.006, H19 1.006
C2: N1 1.396, C3 1.397, C17 1.395
C3: C2 1.397, C4 1.386, H20 1.083
C4: C3 1.386, C5 1.393, H21 1.082
C5: C4 1.393, C6 1.507, C16 1.394
C6: C5 1.507, C7 1.515, H22 1.088, H23 1.091
C7: C6 1.515, O8 1.203, N9 1.417
O8: C7 1.203
N9: C7 1.417, C10 1.250
C10: N9 1.250, O11 1.379, H24 1.082
O11: C10 1.379, C12 1.357
C12: O11 1.357, F13 1.332, F14 1.330, F15 1.314
F13: C12 1.332
F14: C12 1.330
F15: C12 1.314
C16: C5 1.394, C17 1.389, H25 1.082
C17: C2 1.395, C16 1.389, H26 1.082

Double bonds: C7=O8, N9=C10
Aromatic bonds: C2:C3, C2:C17, C3:C4, C4:C5, C5:C16, C16:C17

N9=C10 Z: C7 and O11 on the same side

SMILES: Nc1ccc(CC(=O)/N=C\OC(F)(F)F)cc1